## Geometry, calculated (gas phase, Å, at the energy minimum)

### FC(F)(F)C/C=N\CS, C4H6F3NS

15
C4H6F3NS
C 0.595 -0.585 0.290
H 0.786 -0.223 1.301
F 0.891 -2.536 -0.990
H -0.071 1.781 0.981
C -0.831 1.887 0.203
H 1.215 -0.007 -0.396
N -1.516 0.651 -0.123
S 0.054 2.564 -1.231
H -1.402 -1.343 -0.333
H -1.567 2.610 0.538
H -1.015 2.576 -2.036
F 0.344 -2.786 1.078
C 1.044 -2.017 0.233
C -0.861 -0.437 -0.074
F 2.334 -2.136 0.560

Rotational constants (GHz): 2.783, 0.609, 0.567

### Oc1nc(C(F)F)no1, C3H2F2N2O2

11
C3H2F2N2O2
C -0.481 -0.976 -1.556
O 0.333 1.568 2.395
C 0.393 0.824 1.313
C 0.135 -0.283 -0.386
H -0.588 1.817 2.525
O 1.604 0.395 0.981
F -1.106 -0.073 -2.344
N -0.568 0.455 0.529
N 1.418 -0.367 -0.189
H 0.269 -1.503 -2.141
F -1.411 -1.857 -1.127

Rotational constants (GHz): 3.992, 1.012, 0.944

### CC(=O)c1ccc(Cl)s1, C6H5ClOS

14
C6H5ClOS
H -1.664 1.745 -1.992
H -0.473 -0.220 2.521
C -0.123 -1.159 2.093
C 0.886 -0.894 1.006
S 1.573 0.237 -1.404
O 2.023 -1.323 1.059
C -0.811 1.213 -1.604
C -0.773 0.496 -0.384
C 0.448 -0.084 -0.140
Cl 0.777 1.874 -3.747
H -0.988 -1.683 1.687
H -1.612 0.412 0.289
H 0.343 -1.763 2.864
C 0.395 1.149 -2.248

Rotational constants (GHz): 3.475, 0.662, 0.558